Conformers (computed, gas phase, atoms numbered as in the SMILES, hydrogens last, from a machine-learned potential, ±0.004 eV)

COP(=O)(OC)c1cccc(CN(C)C)c1:

conformer	shape	energy above the lowest (eV)
1	C1-O2-P3-O4 45°; O2-P3-O5-C6 -73°; O2-P3-C7-C8 -46°; C10-C11-C12-N13 50°; C11-C12-N13-C14 -170°	0.000
2	C1-O2-P3-O4 -50°; O2-P3-O5-C6 -171°; O2-P3-C7-C8 129°; C10-C11-C12-N13 56°; C11-C12-N13-C14 66°	0.002
3	C1-O2-P3-O4 44°; O2-P3-O5-C6 -73°; O2-P3-C7-C8 127°; C10-C11-C12-N13 130°; C11-C12-N13-C14 171°	0.010
4	C1-O2-P3-O4 -50°; O2-P3-O5-C6 176°; O2-P3-C7-C8 54°; C10-C11-C12-N13 52°; C11-C12-N13-C14 67°	0.018
5	C1-O2-P3-O4 -49°; O2-P3-O5-C6 176°; O2-P3-C7-C8 -131°; C10-C11-C12-N13 -55°; C11-C12-N13-C14 -67°	0.018

COc1ccc(-c2cccc(CCF)c2)cc1:

conformer	shape	energy above the lowest (eV)
1	C1-O2-C3-C4 179°; C5-C6-C7-C8 142°; C10-C11-C12-C13 -94°; C11-C12-C13-F14 -180°	0.000
2	C1-O2-C3-C4 -179°; C5-C6-C7-C8 -36°; C10-C11-C12-C13 -80°; C11-C12-C13-F14 179°	0.001
3	C1-O2-C3-C4 0°; C5-C6-C7-C8 142°; C10-C11-C12-C13 -101°; C11-C12-C13-F14 -67°	0.009
4	C1-O2-C3-C4 2°; C5-C6-C7-C8 -37°; C10-C11-C12-C13 77°; C11-C12-C13-F14 -67°	0.020
5	C1-O2-C3-C4 0°; C5-C6-C7-C8 36°; C10-C11-C12-C13 -100°; C11-C12-C13-F14 -67°	0.025

COc1cccc(CC#N)c1:

conformer	shape	energy above the lowest (eV)
1	C1-O2-C3-C4 180°; C6-C7-C8-C9 -170°	0.000
2	C1-O2-C3-C4 -1°; C6-C7-C8-C9 83°	0.041

COc1cccc(CSC)c1:

conformer	shape	energy above the lowest (eV)
1	C1-O2-C3-C4 180°; C6-C7-C8-S9 -113°; C7-C8-S9-C10 59°	0.000
2	C1-O2-C3-C4 -1°; C6-C7-C8-S9 -69°; C7-C8-S9-C10 -61°	0.012
3	C1-O2-C3-C4 1°; C6-C7-C8-S9 109°; C7-C8-S9-C10 -60°	0.022
4	C1-O2-C3-C4 179°; C6-C7-C8-S9 -69°; C7-C8-S9-C10 -60°	0.025
5	C1-O2-C3-C4 179°; C6-C7-C8-S9 -96°; C7-C8-S9-C10 -179°	0.062

COc1cccc(Cc2ccncc2)c1:

conformer	shape	energy above the lowest (eV)
1	C1-O2-C3-C4 -179°; C6-C7-C8-C9 122°; C7-C8-C9-C10 124°	0.000
2	C1-O2-C3-C4 0°; C6-C7-C8-C9 -65°; C7-C8-C9-C10 -56°	0.009
3	C1-O2-C3-C4 -179°; C6-C7-C8-C9 71°; C7-C8-C9-C10 36°	0.019
4	C1-O2-C3-C4 1°; C6-C7-C8-C9 107°; C7-C8-C9-C10 -70°	0.021

CP(C)Cc1cccc(S(C)(=O)=O)c1:

conformer	shape	energy above the lowest (eV)
1	C1-P2-C4-C5 -50°; P2-C4-C5-C6 90°; C8-C9-S10-C11 92°	0.000
2	C1-P2-C4-C5 -70°; P2-C4-C5-C6 -77°; C8-C9-S10-C11 -90°	0.007
3	C1-P2-C4-C5 51°; P2-C4-C5-C6 89°; C8-C9-S10-C11 -89°	0.007
4	C1-P2-C4-C5 172°; P2-C4-C5-C6 -101°; C8-C9-S10-C11 95°	0.013